## Conformers (computed, isolated molecules, atoms numbered as in the SMILES, hydrogens last, from a machine-learned potential, ±0.1 kcal/mol)

### C[Si](C)(C)[C@H]1COC[C@H](CCCc2nnco2)C1

conformer	shape	energy above the lowest (kcal/mol)
1	C1-Si2-C5-C6 -56°; C8-C9-C10-C11 169°; C9-C10-C11-C12 162°; C10-C11-C12-C13 -72°; C11-C12-C13-N14 -13°; Si2 on C5 equatorial; C10 on C9 axial	0.00
2	C1-Si2-C5-C6 176°; C8-C9-C10-C11 68°; C9-C10-C11-C12 176°; C10-C11-C12-C13 -70°; C11-C12-C13-N14 -13°; Si2 on C5 equatorial; C10 on C9 axial	1.50
3	C1-Si2-C5-C6 -59°; C8-C9-C10-C11 138°; C9-C10-C11-C12 66°; C10-C11-C12-C13 59°; C11-C12-C13-N14 -123°; Si2 on C5 equatorial; C10 on C9 axial	1.64
4	C1-Si2-C5-C6 57°; C8-C9-C10-C11 -174°; C9-C10-C11-C12 -58°; C10-C11-C12-C13 -59°; C11-C12-C13-N14 -83°; Si2 on C5 equatorial; C10 on C9 axial	1.96
5	C1-Si2-C5-C6 -62°; C8-C9-C10-C11 62°; C9-C10-C11-C12 59°; C10-C11-C12-C13 173°; C11-C12-C13-N14 0°; Si2 on C5 equatorial; C10 on C9 axial	2.58

### C[Si](C)(C)[C@H]1COC[C@@H](CCCc2nnco2)C1

conformer	shape	energy above the lowest (kcal/mol)
1	C1-Si2-C5-C6 176°; C8-C9-C10-C11 -175°; C9-C10-C11-C12 64°; C10-C11-C12-C13 -78°; C11-C12-C13-N14 -48°; Si2 on C5 equatorial; C10 on C9 equatorial	0.00
2	C1-Si2-C5-C6 -57°; C8-C9-C10-C11 -173°; C9-C10-C11-C12 177°; C10-C11-C12-C13 -61°; C11-C12-C13-N14 118°; Si2 on C5 equatorial; C10 on C9 equatorial	0.71
3	C1-Si2-C5-C6 -65°; C8-C9-C10-C11 -64°; C9-C10-C11-C12 -174°; C10-C11-C12-C13 63°; C11-C12-C13-N14 -116°; Si2 on C5 equatorial; C10 on C9 equatorial	0.75
4	C1-Si2-C5-C6 58°; C8-C9-C10-C11 -175°; C9-C10-C11-C12 177°; C10-C11-C12-C13 180°; C11-C12-C13-N14 2°; Si2 on C5 equatorial; C10 on C9 equatorial	0.82
5	C1-Si2-C5-C6 178°; C8-C9-C10-C11 179°; C9-C10-C11-C12 55°; C10-C11-C12-C13 64°; C11-C12-C13-N14 19°; Si2 on C5 equatorial; C10 on C9 equatorial	0.98

### O=C(O)[C@@H]1CC[C@H](S(=O)(=O)Nc2ccccc2)CC1

conformer	shape	energy above the lowest (kcal/mol)
1	O1-C2-O3-H20 1°; O1-C2-C4-C5 -6°; C6-C7-S8-O9 -170°; C7-S8-N11-C12 -64°; S8-N11-C12-C13 123°; C2 on C4 axial; S8 on C7 equatorial	0.00
2	O1-C2-O3-H20 0°; O1-C2-C4-C5 137°; C6-C7-S8-O9 -69°; C7-S8-N11-C12 -53°; S8-N11-C12-C13 135°; C2 on C4 axial; S8 on C7 equatorial	0.62
3	O1-C2-O3-H20 0°; O1-C2-C4-C5 140°; C6-C7-S8-O9 -51°; C7-S8-N11-C12 53°; S8-N11-C12-C13 51°; C2 on C4 axial; S8 on C7 equatorial	0.92
4	O1-C2-O3-H20 0°; O1-C2-C4-C5 136°; C6-C7-S8-O9 64°; C7-S8-N11-C12 70°; S8-N11-C12-C13 45°; C2 on C4 axial; S8 on C7 equatorial	2.05
5	O1-C2-O3-H20 0°; O1-C2-C4-C5 135°; C6-C7-S8-O9 -50°; C7-S8-N11-C12 -70°; S8-N11-C12-C13 134°; C2 on C4 axial; S8 on C7 equatorial	2.20

### C=C/C=C/C(=O)S(C)(=O)=O

conformer	shape	energy above the lowest (kcal/mol)
1	C1-C2-C3-C4 180°; C3-C4-C5-O6 180°; C4-C5-S7-C8 -180°	0.00
2	C1-C2-C3-C4 -180°; C3-C4-C5-O6 0°; C4-C5-S7-C8 -180°	0.30
3	C1-C2-C3-C4 -27°; C3-C4-C5-O6 -178°; C4-C5-S7-C8 -180°	3.19

18
C=C/C=C/C(=O)S(C)(=O)=O conformer 1, 0.00 kcal/mol
C 0.2804 2.6541 -2.5840
C 0.1526 2.5243 -1.2572
C 0.0793 1.2299 -0.6150
C -0.0468 1.0800 0.7173
C -0.1266 -0.2073 1.3935
O -0.2372 -0.3611 2.5860
S -0.0595 -1.7295 0.3528
C -0.1938 -2.9967 1.5697
O -1.2323 -1.7521 -0.4748
O 1.2406 -1.7993 -0.2515
H 0.3342 1.7835 -3.2235
H 0.3325 3.6251 -3.0526
H 0.0992 3.4009 -0.6233
H 0.1299 0.3611 -1.2603
H -0.0986 1.9359 1.3793
H 0.6481 -2.9335 2.2508
H -0.1650 -3.9217 0.9977
H -1.1369 -2.8936 2.0953

18
C=C/C=C/C(=O)S(C)(=O)=O conformer 2, 0.30 kcal/mol
C -3.6469 -0.2002 1.9005
C -2.5352 0.4358 1.5088
C -1.5014 -0.2209 0.7400
C -0.3737 0.3866 0.3305
C 0.6198 -0.3558 -0.4458
O 0.5708 -1.5104 -0.7924
S 2.0779 0.6522 -0.9060
C 3.0605 -0.4911 -1.8160
O 2.7546 0.9967 0.3112
O 1.6151 1.6867 -1.7858
H -4.4113 0.3014 2.4742
H -3.8081 -1.2402 1.6503
H -2.3820 1.4771 1.7639
H -1.6479 -1.2642 0.4811
H -0.1656 1.4243 0.5541
H 2.5037 -0.8265 -2.6848
H 3.3266 -1.3232 -1.1723
H 3.9432 0.0715 -2.1114

18
C=C/C=C/C(=O)S(C)(=O)=O conformer 3, 3.19 kcal/mol
C -2.4982 -2.5474 -0.8635
C -2.3152 -1.2440 -1.1007
C -1.1686 -0.4728 -0.6291
C -0.4602 -0.7719 0.4742
C 0.7028 -0.0189 0.9273
O 1.3711 -0.2938 1.8947
S 1.1937 1.4778 -0.0334
C 2.6042 2.0290 0.8671
O 1.6117 1.0551 -1.3400
O 0.1455 2.4490 0.1015
H -1.7753 -3.1300 -0.3090
H -3.3673 -3.0635 -1.2420
H -3.0323 -0.7091 -1.7096
H -0.8994 0.3974 -1.2143
H -0.7234 -1.6049 1.1139
H 2.3147 2.2568 1.8873
H 3.3732 1.2647 0.8342
H 2.9229 2.9267 0.3415